Computed conformers (gas phase, atoms numbered as in the SMILES, hydrogens last, ±0.4 kJ/mol)

CC(C)(C)[C@@H]1CCCC[C@@]1(NN)N(C#N)Cc1ccccc1:

| conformer | shape | ΔE (kJ/mol) |
| --- | --- | --- |
| 1 | C1-C2-C5-C6 -80°; C9-C10-N11-N12 44°; C10-N11-N12-H42 102°; C9-C10-N13-C14 77°; C10-N13-C16-C17 -98°; C2 on C5 equatorial; N11 on C10 axial; N13 on C10 equatorial | 0.00 |
| 2 | C1-C2-C5-C6 -35°; C9-C10-N11-N12 63°; C10-N11-N12-H42 84°; C9-C10-N13-C14 -24°; C10-N13-C16-C17 -104°; C2 on C5 axial; N11 on C10 equatorial; N13 on C10 axial | 7.50 |
| 3 | C1-C2-C5-C6 164°; C9-C10-N11-N12 40°; C10-N11-N12-H42 100°; C9-C10-N13-C14 65°; C10-N13-C16-C17 -179°; C2 on C5 equatorial; N11 on C10 axial; N13 on C10 equatorial | 7.78 |
| 4 | C1-C2-C5-C6 40°; C9-C10-N11-N12 41°; C10-N11-N12-H42 -86°; C9-C10-N13-C14 64°; C10-N13-C16-C17 -174°; C2 on C5 equatorial; N11 on C10 axial; N13 on C10 equatorial | 8.46 |
| 5 | C1-C2-C5-C6 69°; C9-C10-N11-N12 46°; C10-N11-N12-H42 93°; C9-C10-N13-C14 56°; C10-N13-C16-C17 92°; C2 on C5 equatorial; N11 on C10 axial; N13 on C10 equatorial | 9.32 |

CC(C)(C)[C@@H]1CCCC[C@]1(NN)N(C#N)Cc1ccccc1:

| conformer | shape | ΔE (kJ/mol) |
| --- | --- | --- |
| 1 | C1-C2-C5-C6 -34°; C9-C10-N11-N12 -64°; C10-N11-N12-H42 91°; C9-C10-N13-C14 7°; C10-N13-C16-C17 175°; C2 on C5 axial; N11 on C10 axial; N13 on C10 equatorial | 0.00 |
| 2 | C1-C2-C5-C6 90°; C9-C10-N11-N12 -66°; C10-N11-N12-H42 81°; C9-C10-N13-C14 163°; C10-N13-C16-C17 -172°; C2 on C5 axial; N11 on C10 axial; N13 on C10 equatorial | 4.39 |
| 3 | C1-C2-C5-C6 -77°; C9-C10-N11-N12 -68°; C10-N11-N12-H42 -90°; C9-C10-N13-C14 177°; C10-N13-C16-C17 -100°; C2 on C5 axial; N11 on C10 axial; N13 on C10 equatorial | 5.95 |
| 4 | C1-C2-C5-C6 88°; C9-C10-N11-N12 -67°; C10-N11-N12-H42 83°; C9-C10-N13-C14 169°; C10-N13-C16-C17 -121°; C2 on C5 axial; N11 on C10 axial; N13 on C10 equatorial | 6.15 |
| 5 | C1-C2-C5-C6 158°; C9-C10-N11-N12 -180°; C10-N11-N12-H42 88°; C9-C10-N13-C14 -169°; C10-N13-C16-C17 68°; C2 on C5 axial; N11 on C10 axial; N13 on C10 equatorial | 9.49 |

CC(C)(C)c1cc(Br)on1:

| conformer | shape | ΔE (kJ/mol) |
| --- | --- | --- |
| 1 | C1-C2-C5-C6 -180° | 0.00 |
| 2 | C1-C2-C5-C6 119° | 3.25 |

CC(C)C/C=C\OS(C)(=O)=O:

| conformer | shape | ΔE (kJ/mol) |
| --- | --- | --- |
| 1 | C1-C2-C4-C5 -66°; C2-C4-C5-C6 107°; C5-C6-O7-S8 147°; C6-O7-S8-C9 -80° | 0.00 |
| 2 | C1-C2-C4-C5 60°; C2-C4-C5-C6 104°; C5-C6-O7-S8 142°; C6-O7-S8-C9 -79° | 2.15 |
| 3 | C1-C2-C4-C5 60°; C2-C4-C5-C6 102°; C5-C6-O7-S8 153°; C6-O7-S8-C9 -79° | 2.21 |
| 4 | C1-C2-C4-C5 -171°; C2-C4-C5-C6 -108°; C5-C6-O7-S8 144°; C6-O7-S8-C9 169° | 4.10 |
| 5 | C1-C2-C4-C5 -66°; C2-C4-C5-C6 104°; C5-C6-O7-S8 173°; C6-O7-S8-C9 172° | 6.00 |

COC/N=C/c1ccco1:

| conformer | shape | ΔE (kJ/mol) |
| --- | --- | --- |
| 1 | C1-O2-C3-N4 83°; O2-C3-N4-C5 9°; N4-C5-C6-C7 -1° | 0.00 |
| 2 | C1-O2-C3-N4 177°; O2-C3-N4-C5 0°; N4-C5-C6-C7 180° | 2.99 |
| 3 | C1-O2-C3-N4 -68°; O2-C3-N4-C5 -131°; N4-C5-C6-C7 -180° | 6.65 |
| 4 | C1-O2-C3-N4 180°; O2-C3-N4-C5 -180°; N4-C5-C6-C7 0° | 16.97 |
| 5 | C1-O2-C3-N4 -180°; O2-C3-N4-C5 -180°; N4-C5-C6-C7 -180° | 21.03 |

COC/N=C\c1ccco1:

| conformer | shape | ΔE (kJ/mol) |
| --- | --- | --- |
| 1 | C1-O2-C3-N4 -66°; O2-C3-N4-C5 -176°; N4-C5-C6-C7 -1° | 0.00 |
| 2 | C1-O2-C3-N4 67°; O2-C3-N4-C5 74°; N4-C5-C6-C7 -18° | 5.14 |
| 3 | C1-O2-C3-N4 -180°; O2-C3-N4-C5 -180°; N4-C5-C6-C7 0° | 8.89 |
| 4 | C1-O2-C3-N4 -180°; O2-C3-N4-C5 -180°; N4-C5-C6-C7 -180° | 10.22 |